Calculated geometry (gas phase, Å, at the energy minimum)

24
C10H11NO2
C -1.650 -0.112 1.533
C -0.082 0.625 -0.304
C -0.718 -0.257 -1.378
C 0.333 -0.604 -2.415
C 1.383 0.723 -0.754
H 2.292 0.319 -2.718
H -1.135 -1.024 -3.564
H 1.851 1.658 -0.456
H -0.559 1.601 -0.451
C -0.354 0.190 1.113
H 1.685 0.327 1.816
C 0.659 0.096 2.062
C -1.860 -0.496 2.850
H 1.121 -0.368 4.107
H -2.478 -0.060 0.842
O -0.212 -0.773 -3.691
H -2.859 -0.739 3.188
H 1.960 -0.093 -0.316
C 0.341 -0.294 3.359
C 1.324 0.539 -2.275
O -1.881 -0.563 -1.484
N -0.892 -0.592 3.766
H 0.819 -1.529 -2.067
H 0.913 1.425 -2.762
SMILES: O=C1[C@@H](O)CC[C@@H]1c1ccncc1

24
C10H11NO2
H 2.056 0.316 0.367
O -2.251 -0.828 0.332
C 0.624 -0.352 -1.748
H -1.081 1.003 -1.469
H -1.252 -2.249 -2.029
N 0.832 2.453 2.653
H -1.785 -3.024 0.318
H 1.581 0.161 -1.703
O -1.031 -3.253 -0.239
C 1.318 0.946 0.842
C 0.030 1.071 0.333
H -1.077 3.211 2.710
C -0.455 0.325 -0.887
H 1.190 -2.473 -1.941
C 0.692 -1.803 -1.246
C -1.325 -0.857 -0.438
H 0.306 -0.346 -2.791
H -1.869 2.026 0.689
C -0.776 -2.138 -1.042
H 2.666 1.564 2.393
C -0.850 1.901 1.026
C 1.665 1.651 1.989
H 1.198 -1.864 -0.282
C -0.406 2.561 2.163
SMILES: O=C1[C@H](O)CC[C@@H]1c1ccncc1

27
C12H13FO
H -0.717 -1.808 -2.463
O 0.683 -1.960 3.376
H 0.881 -2.144 -0.876
C -0.733 0.267 1.013
H -1.743 0.643 0.886
C -0.710 -0.734 -2.587
C -0.946 -0.192 -3.843
C 0.482 -1.639 -0.007
C -0.090 0.601 2.142
H -0.224 -1.752 3.134
H 1.854 -0.166 1.683
C -0.966 1.185 -3.976
H -1.124 -0.817 -4.705
H 0.873 -0.282 4.575
H 1.832 1.156 2.857
F -1.195 1.716 -5.188
H 2.355 -1.001 3.943
C -0.536 1.470 -1.651
H -0.796 3.100 -3.048
C -0.770 2.031 -2.901
H -0.372 2.119 -0.801
H 0.658 -2.086 0.960
C 1.311 0.252 2.530
C -0.488 0.085 -1.475
C -0.201 -0.491 -0.139
H -0.646 1.185 2.869
C 1.330 -0.739 3.691
SMILES: C=C(/C=C\CCO)c1ccc(F)cc1

22
C5H11N3O2S
C -1.872 0.730 -1.683
C 1.897 -0.269 1.274
S -1.656 -0.319 -3.165
H -1.263 -0.589 2.145
N -0.916 0.673 0.544
H -1.949 -1.466 -2.538
O -1.752 -1.248 -0.299
H -0.181 0.791 2.460
H 3.627 -1.377 1.795
C 3.004 -1.226 0.916
H -0.619 1.608 0.315
H 3.617 -0.778 0.140
C -1.497 -0.058 -0.424
O 2.076 0.932 1.375
H 0.497 -1.762 1.188
H -2.929 0.973 -1.581
N -1.136 1.971 -1.778
C -0.457 0.021 1.748
H -1.598 2.615 -2.403
H -0.206 1.805 -2.143
H 2.632 -2.193 0.582
N 0.682 -0.835 1.530
SMILES: CC(=O)NCNC(=O)[C@@H](N)S

46
C11H26N4O3SSi
N -2.183 0.799 -1.165
N 2.511 -2.152 -0.592
C -2.326 1.273 2.493
H -2.737 1.643 -1.224
N 1.056 -2.017 -2.585
O -0.299 -2.489 -0.165
H -2.653 1.952 3.282
H 0.635 3.538 0.981
C -1.854 0.354 -2.513
Si -1.448 2.213 1.143
H -1.374 -0.704 0.729
H 3.650 -1.779 3.166
H -0.036 3.608 2.609
H -1.809 -1.743 -2.023
H 0.689 -0.044 -2.149
H 2.114 -3.053 -0.339
C 0.208 -1.197 -0.404
H -3.545 3.193 0.194
H 3.695 -2.765 1.668
H -3.210 0.760 2.110
H -0.183 1.446 -0.825
H -2.782 0.304 -3.082
O 1.720 0.013 2.465
H 4.193 -1.048 1.628
C 0.146 2.949 1.759
C 1.693 -1.131 0.040
S 1.859 -1.268 1.840
H -2.727 4.323 1.260
H -1.192 1.070 -3.027
H 2.877 -1.078 -2.326
H 0.630 -2.926 -2.440
H -0.126 -2.694 0.766
H -1.661 0.534 2.940
N -0.573 -0.221 0.343
H -2.122 4.076 -0.373
C -1.185 -1.011 -2.536
H 2.093 -0.143 -0.201
H 0.826 2.160 2.079
C 2.401 -2.021 -2.051
O 1.005 -2.361 2.254
H -1.083 -1.322 -3.577
H 2.962 -2.835 -2.504
C 3.532 -1.779 2.084
C -1.039 1.014 -0.281
C -2.564 3.570 0.487
C 0.217 -1.010 -1.938
SMILES: C[Si](C)(C)[C@@H]1NCC[C@@H]2NCN[C@H](S(C)(=O)=O)[C@@]2(O)N1